# Bond dissociation enthalpies (computed, gas phase, 298.15 K, from a machine-learned potential, ±2 kJ/mol)

## COc1ccc2c(C(C)(C)C)c[nH]c2c1

bond	radicals formed	bond dissociation enthalpy (kJ/mol)
C-O	[CH3] + CC(C)(C)c1c[nH]c2cc([O])ccc12	250
C-C	COc1ccc2c([C](C)C)c[nH]c2c1 + [CH3]	322
N-H	COc1ccc2c(c1)[N]C=C2C(C)(C)C + [H]	370
C-H	[CH2]Oc1ccc2c(C(C)(C)C)c[nH]c2c1 + [H]	406
C-O	C[O] + CC(C)(C)c1c[nH]c2c[c]ccc12	424
C-H	[CH2]C(C)(C)c1c[nH]c2cc(OC)ccc12 + [H]	426
C-C	COc1ccc2[c]c[nH]c2c1 + C[C](C)C	446
C-H	COc1c[c]c2c(C(C)(C)C)c[nH]c2c1 + [H]	468
C-H	COc1[c]cc2c(C(C)(C)C)c[nH]c2c1 + [H]	473
C-H	COc1[c]c2[nH]cc(C(C)(C)C)c2cc1 + [H]	475
C-H	COc1ccc2c(C(C)(C)C)[c][nH]c2c1 + [H]	497

## CSC[Si](C)(C)C

bond	radicals formed	bond dissociation enthalpy (kJ/mol)
C-S	[CH3] + C[Si](C)(C)C[S]	295
C-S	C[S] + [CH2][Si](C)(C)C	300
C-Si	[CH2]SC + C[Si](C)C	351
C-H	CS[CH][Si](C)(C)C + [H]	372
C-Si	CSC[Si](C)C + [CH3]	388
C-H	[CH2]SC[Si](C)(C)C + [H]	391
C-H	[CH2][Si](C)(C)CSC + [H]	424